# Bond dissociation enthalpies (calculated, gas phase, 298.15 K, ±1.9 kJ/mol)

## ONC1CCC(O)NC1

| bond | radicals formed | bond dissociation enthalpy (kJ/mol) |
| --- | --- | --- |
| N-O | hydroxyl radical ([OH]) + [NH]C1CCC(O)NC1 | 265.4 |
| C-N | [NH]O + OC1CC[CH]CN1 | 298.9 |
| C-O | ONC1CC[CH]NC1 + hydroxyl radical ([OH]) | 394.8 |
| O-H | [O]NC1CCC(O)NC1 + hydrogen atom ([H]) | 315.9 |
| N-H | O[N]C1CCC(O)NC1 + hydrogen atom ([H]) | 340.7 |
| C-H | ON[C]1CCC(O)NC1 + hydrogen atom ([H]) | 397.1 |
| C-H | ONC1[CH]CC(O)NC1 + hydrogen atom ([H]) | 418.1 |
| C-H | ONC1C[CH]C(O)NC1 + hydrogen atom ([H]) | 421.8 |
| C-H | ONC1CC[C](O)NC1 + hydrogen atom ([H]) | 389.7 |
| O-H | [O]C1CCC(NO)CN1 + hydrogen atom ([H]) | 443.8 |
| N-H | ONC1CCC(O)[N]C1 + hydrogen atom ([H]) | 401.2 |
| C-H | ONC1[CH]NC(O)CC1 + hydrogen atom ([H]) | 387.2 |

## COc1ccc(OC)o1

| bond | radicals formed | bond dissociation enthalpy (kJ/mol) |
| --- | --- | --- |
| C-O | methyl radical ([CH3]) + COc1ccc([O])o1 | 162.7 |
| C-O | methoxy radical (C[O]) + COc1cc[c]o1 | 453.9 |
| C-H | [CH2]Oc1ccc(OC)o1 + hydrogen atom ([H]) | 413.0 |
| C-H | COc1[c]cc(OC)o1 + hydrogen atom ([H]) | 504.7 |

## CSCC=CC(C)=O

| bond | radicals formed | bond dissociation enthalpy (kJ/mol) |
| --- | --- | --- |
| C-S | methyl radical ([CH3]) + CC(=O)C=CC[S] | 314.6 |
| C-S | C[S] + [CH2]C=CC(C)=O | 237.6 |
| C-C | [CH2]SC + [CH]=CC(C)=O | 395.4 |
| C-C | [CH]=CCSC + acetyl radical (C[C]=O) | 404.7 |
| C-C | CSCC=C[C]=O + methyl radical ([CH3]) | 353.4 |
| C-H | [CH2]SCC=CC(C)=O + hydrogen atom ([H]) | 395.0 |
| C-H | CS[CH]C=CC(C)=O + hydrogen atom ([H]) | 331.4 |
| C-H | CSC[C]=CC(C)=O + hydrogen atom ([H]) | 455.7 |
| C-H | CSCC=[C]C(C)=O + hydrogen atom ([H]) | 458.0 |
| C-H | [CH2]C(=O)C=CCSC + hydrogen atom ([H]) | 405.5 |

## Cc1nnns1

| bond | radicals formed | bond dissociation enthalpy (kJ/mol) |
| --- | --- | --- |
| C-C | methyl radical ([CH3]) + [c]1nnns1 | 457.7 |
| C-H | [CH2]c1nnns1 + hydrogen atom ([H]) | 386.9 |

## Cc1nc(F)co1

| bond | radicals formed | bond dissociation enthalpy (kJ/mol) |
| --- | --- | --- |
| C-C | methyl radical ([CH3]) + Fc1co[c]n1 | 480.0 |
| C-F | Cc1n[c]co1 + fluorine atom ([F]) | 541.5 |
| C-H | [CH2]c1nc(F)co1 + hydrogen atom ([H]) | 374.4 |
| C-H | Cc1nc(F)[c]o1 + hydrogen atom ([H]) | 516.3 |

## CCc1cocc1F

| bond | radicals formed | bond dissociation enthalpy (kJ/mol) |
| --- | --- | --- |
| C-C | methyl radical ([CH3]) + [CH2]c1cocc1F | 330.2 |
| C-C | ethyl radical ([CH2]C) + Fc1[c]coc1 | 465.3 |
| C-F | CCc1[c]coc1 + fluorine atom ([F]) | 532.4 |
| C-H | [CH2]Cc1cocc1F + hydrogen atom ([H]) | 427.3 |
| C-H | C[CH]c1cocc1F + hydrogen atom ([H]) | 375.7 |
| C-H | CCc1[c]occ1F + hydrogen atom ([H]) | 501.0 |
| C-H | CCc1co[c]c1F + hydrogen atom ([H]) | 508.3 |

## CC(C)(CN)CBr

| bond | radicals formed | bond dissociation enthalpy (kJ/mol) |
| --- | --- | --- |
| C-C | methyl radical ([CH3]) + C[C](CN)CBr | 347.9 |
| C-C | C[C](C)CBr + [CH2]N | 318.0 |
| C-N | [CH2]C(C)(C)CBr + amino radical ([NH2]) | 362.1 |
| C-C | C[C](C)CN + [CH2]Br | 371.5 |
| C-Br | [CH2]C(C)(C)CN + bromine atom ([Br]) | 303.7 |
| C-H | [CH2]C(C)(CN)CBr + hydrogen atom ([H]) | 427.5 |
| C-H | CC(C)([CH]N)CBr + hydrogen atom ([H]) | 390.9 |
| N-H | CC(C)(C[NH])CBr + hydrogen atom ([H]) | 414.3 |
| C-H | CC(C)([CH]Br)CN + hydrogen atom ([H]) | 415.6 |

## O=C(CF)NCO

| bond | radicals formed | bond dissociation enthalpy (kJ/mol) |
| --- | --- | --- |
| C-C | O=[C]NCO + [CH2]F | 376.8 |
| C-F | [CH2]C(=O)NCO + fluorine atom ([F]) | 451.6 |
| C-N | O=[C]CF + [NH]CO | 421.9 |
| C-N | [NH]C(=O)CF + [CH2]O | 426.0 |
| C-O | [CH2]NC(=O)CF + hydroxyl radical ([OH]) | 386.7 |
| C-H | O=C([CH]F)NCO + hydrogen atom ([H]) | 398.1 |
| N-H | O=C(CF)[N]CO + hydrogen atom ([H]) | 470.5 |
| C-H | O=C(CF)N[CH]O + hydrogen atom ([H]) | 388.1 |
| O-H | [O]CNC(=O)CF + hydrogen atom ([H]) | 450.0 |